# Reaction thermochemistry, computed (gas phase, 298.15 K, ±0.8 kcal/mol)

reaction: ΔH (kcal/mol) | Gibbs energy of reaction (kcal/mol)
- CC(=O)OC1CCC(C#N)C(Cl)C1 + ClCl ⇌ CC(=O)OC1CCC(Cl)(C#N)C(Cl)C1 + Cl: -24.6 | -23.9
- CC(N)C[Si](C)(C)C + C ⇌ CC(C)N + C[Si](C)(C)C: 0.2 | -0.7
- O=C(O)C1CC(c2ccccc2)C(=O)O1 ⇌ O=C1OCCC1c1ccccc1 + O=C=O: -7.7 | -18.4
- CC(=O)CC=CC(F)(F)F + CO ⇌ COC(C)(O)CC=CC(F)(F)F: -10.7 | 3.3
- CN(C)c1ccc(C(C)(C)C)s1 + ClCl ⇌ CN(C)c1ccc(C(C)(C)CCl)s1 + Cl: -28.9 | -28.4
- C=C(C)c1ccc(C(F)(F)F)cc1 + BrBr ⇌ CC(Br)(CBr)c1ccc(C(F)(F)F)cc1: -25.6 | -13.2
- CCC1=CCCS1(=O)=O + Br ⇌ CCC1(Br)CCCS1(=O)=O: -13.3 | -1.7
- CC(=O)OCNCN(C)C + O ⇌ CC(=O)O + CN(C)CNCO: 2.0 | 1.3
- Sc1cocc1Cc1ccccc1 + O[N+](=O)[O-] ⇌ O=[N+]([O-])c1occ(Cc2ccccc2)c1S + O: -27.2 | -24.8
- C#CC1C(=O)NC1c1ccc(C(F)(F)F)cc1 + [H][H] ⇌ C=CC1C(=O)NC1c1ccc(C(F)(F)F)cc1: -42.0 | -33.3
- O=CCOC(=O)CO[N+](=O)[O-] + C ⇌ CC(=O)OCC=O + CO[N+](=O)[O-]: 0.3 | -2.8
- NCCNc1cccc(Cc2ccccc2)c1 + C ⇌ Cc1cccc(NCCN)c1 + Cc1ccccc1: 2.7 | -1.3